Conformers, computed (gas phase, atoms numbered as in the SMILES, hydrogens last, from a machine-learned potential, ±0.1 kcal/mol):

**C=C[C@H]1[C@H](S)[C@H]1NS(=O)(=O)[C@@]1(CC(=O)[C@]2(NN)S[C@@H]2C=C)CN1**

conformer,shape,ΔE (kcal/mol)
1,C1-C2-C3-C4 148°; C3-C4-S5-H29 -142°; C4-C6-N7-S8 -80°; C6-N7-S8-O9 -118°; N7-S8-C11-C12 -67°,0.00
2,C1-C2-C3-C4 -11°; C3-C4-S5-H29 -137°; C4-C6-N7-S8 -58°; C6-N7-S8-O9 24°; N7-S8-C11-C12 120°,0.40
3,C1-C2-C3-C4 3°; C3-C4-S5-H29 70°; C4-C6-N7-S8 -154°; C6-N7-S8-O9 -179°; N7-S8-C11-C12 137°,3.08
4,C1-C2-C3-C4 -122°; C3-C4-S5-H29 81°; C4-C6-N7-S8 -170°; C6-N7-S8-O9 37°; N7-S8-C11-C12 -47°,5.25
5,C1-C2-C3-C4 -133°; C3-C4-S5-H29 -141°; C4-C6-N7-S8 -61°; C6-N7-S8-O9 87°; N7-S8-C11-C12 40°; hydrogen bond N17-H···O14 2.25 Å; hydrogen bond N23-H···O9 2.28 Å,6.80

**C=C[C@H]1[C@H](S)[C@@H]1NS(=O)(=O)[C@]1(CC(=O)[C@]2(NN)S[C@@H]2C=C)CN1**

conformer,shape,ΔE (kcal/mol)
1,C1-C2-C3-C4 -95°; C3-C4-S5-H29 -136°; C4-C6-N7-S8 84°; C6-N7-S8-O9 -31°; N7-S8-C11-C12 62°,0.00
2,C1-C2-C3-C4 -94°; C3-C4-S5-H29 -139°; C4-C6-N7-S8 78°; C6-N7-S8-O9 -130°; N7-S8-C11-C12 -55°,2.28
3,C1-C2-C3-C4 -99°; C3-C4-S5-H29 16°; C4-C6-N7-S8 -143°; C6-N7-S8-O9 -45°; N7-S8-C11-C12 66°; hydrogen bond N16-H···N23 2.09 Å,2.65
4,C1-C2-C3-C4 20°; C3-C4-S5-H29 -139°; C4-C6-N7-S8 83°; C6-N7-S8-O9 -26°; N7-S8-C11-C12 66°; hydrogen bond N17-H···O14 2.21 Å,5.40
5,C1-C2-C3-C4 -42°; C3-C4-S5-H29 -138°; C4-C6-N7-S8 79°; C6-N7-S8-O9 -134°; N7-S8-C11-C12 -179°,7.14

**C=C[C@H]1[C@H]([N+](=O)[O-])OS[C@H](F)C[C@]1(C=C)C(F)F**

conformer,shape,ΔE (kcal/mol)
1,C1-C2-C3-C4 111°; C3-C4-N5-O6 -62°; C12-C13-C14-C15 -113°; C12-C13-C16-F17 -60°,0.00
2,C1-C2-C3-C4 107°; C3-C4-N5-O6 -74°; C12-C13-C14-C15 35°; C12-C13-C16-F17 167°,1.16
3,C1-C2-C3-C4 118°; C3-C4-N5-O6 -75°; C12-C13-C14-C15 -11°; C12-C13-C16-F17 -62°,2.03
4,C1-C2-C3-C4 -42°; C3-C4-N5-O6 -48°; C12-C13-C14-C15 -113°; C12-C13-C16-F17 -62°,2.21
5,C1-C2-C3-C4 111°; C3-C4-N5-O6 133°; C12-C13-C14-C15 -124°; C12-C13-C16-F17 53°,2.48